**Calculated bonds broken and formed (isolated molecules, 298.15 K, bond dissociation enthalpies in kJ/mol, ±2 kJ/mol)**

C=CCN=CCC(C)(C)C + ClCl (chlorine) → C=CCN=CCCl + CC(C)(C)Cl; broken C-C in C=CCN=CCC(C)(C)C 317.7, Cl-Cl in ClCl (chlorine) 242.0; formed C-Cl in C=CCN=CCCl 301.9, C-Cl in CC(C)(C)Cl 357.3; ΔH 559.7 - 659.2 = -99.5 kJ/mol

C=CCN=CCC(F)(F)F + [H][H] (hydrogen) → FC(F)F (fluoroform) + C=CCN=CC; broken C-C in C=CCN=CCC(F)(F)F 371.7, H-H in [H][H] (hydrogen) 435.4; formed C-H in FC(F)F (fluoroform) 446.1, C-H in C=CCN=CC 381.3; ΔH 807.1 - 827.4 = -20.3 kJ/mol